Geometry, calculated (isolated molecules, Å, at the energy minimum):

**C[C@@H]1OOC[C@@H]1NC(=O)[C@H]1CC[C@@](F)(/N=N/c2ccccc2)[C@H]1Cl, C16H19ClFN3O3**

43
C[C@@H]1OOC[C@@H]1NC(=O)[C@H]1CC[C@@](F)(/N=N/c2ccccc2)[C@H]1Cl
C 2.41 4.51 -1.78
C -2.61 -3.42 -0.26
H 2.97 -0.17 0.63
C 1.42 5.13 0.34
C 1.55 6.47 0.00
H 2.18 0.49 -0.80
Cl -1.00 1.08 -0.47
H -3.45 -5.31 0.28
H 2.20 7.88 -1.48
C -2.76 -3.77 -1.72
F 1.67 0.85 2.37
C 1.86 4.16 -0.55
N 1.77 2.75 -0.31
C 2.11 6.83 -1.22
C 2.54 5.86 -2.11
H -0.60 -2.86 -0.58
H -2.45 -4.49 2.40
H 0.70 -1.28 -0.94
C 1.10 -1.20 0.07
C 1.25 1.03 1.06
O -1.73 -4.72 -1.94
C -0.21 0.57 1.04
H 0.98 4.83 1.28
H 1.21 7.23 0.69
H 2.97 6.14 -3.06
H 2.73 3.73 -2.45
C -0.04 -0.95 1.07
C -1.82 -4.97 1.65
H 0.30 -1.19 2.08
C -2.46 -4.83 0.29
O -1.61 -5.48 -0.67
O -2.31 -1.41 1.64
H -3.75 -4.20 -1.92
C 2.00 0.04 0.17
N 1.39 2.46 0.84
H -1.70 -6.02 1.91
H 1.63 -2.12 0.29
C -1.37 -1.67 0.91
H -0.79 0.97 1.87
H -0.84 -4.50 1.66
N -1.43 -2.62 -0.06
H -3.46 -2.89 0.17
H -2.56 -2.94 -2.39

Rotational constants (GHz): 0.607, 0.086, 0.083

**C/N=C(/Cc1ccc(Cl)cc1)c1ccco1, C13H12ClNO**

28
C/N=C(/Cc1ccc(Cl)cc1)c1ccco1
C 0.32 1.05 -3.32
H 2.49 0.18 -2.08
H -1.73 -1.55 -0.38
C 1.95 -2.41 -0.18
C -1.17 -0.65 2.00
C 0.79 -0.83 -1.17
C -1.08 2.12 2.25
C -0.93 -0.08 3.25
H -1.19 -1.73 1.91
H 0.89 0.18 -3.66
C -1.32 1.53 1.01
C 2.10 -0.62 -1.49
C -1.36 0.14 0.87
H -1.46 2.15 0.14
C -0.89 1.31 3.36
H -0.14 1.53 -4.17
H 3.92 -1.78 -0.85
H -2.52 -0.05 -0.93
O 0.70 -1.94 -0.36
C -1.61 -0.47 -0.49
H 1.02 1.75 -2.87
C -0.49 -0.16 -1.44
H -1.05 3.19 2.35
H -0.78 -0.69 4.12
H 2.04 -3.28 0.44
Cl -0.61 2.03 4.90
N -0.72 0.69 -2.37
C 2.85 -1.64 -0.83

Rotational constants (GHz): 0.819, 0.264, 0.232